Isomers, calculated (isolated molecules, 298.15 K):

**C7H11NO3S (±0.01 eV)**

isomer: ΔH relative to the lowest isomer listed (eV)
CS[C@H]1C[C@@H](NC(C)=O)C(=O)O1: 0.014
CS[C@H]1C[C@H](NC(C)=O)C(=O)O1: 0.000

**C7H10N8O3S (±0.04 eV)**

C=C([N+](=O)[O-])[C@]1(/N=N/c2nnn(CN)n2)OCCS1: 4.343
CS(=O)(=O)[C@H](C(=O)c1nnc[nH]1)n1ncnc1NN: 0.000

**C8H16NO2P (±0.01 eV)**

CN(/C=C\CC(=O)O)CP(C)C: 0.108
CN(/C=C/CC(=O)O)CP(C)C: 0.000

**C12H18N2 (±0.01 eV)**

CC(C)(C)[N@]1C[C@H]1c1ccc(N)cc1: 0.000
CC(C)(C)[N@]1C[C@@H]1c1ccc(N)cc1: 0.000

**C4H6N2S (±0.007 eV)**

C/N=C(\S)CC#N: 0.000
C/N=C(/S)CC#N: 0.187

**C6H8BrN (±0.016 eV)**

C#C[C@H]1CCN(Br)C1: 2.575
C#CN1CC[C@H](Br)C1: 1.997
C=C(C)C[C@H](Br)C#N: 0.615
C=CC[C@H](C#N)CBr: 0.577
CCc1ccc(Br)[nH]1: 0.000
C=C(C)[C@H](C#N)CBr: 0.511